## Conformers (computed, gas phase, atoms numbered as in the SMILES, hydrogens last, ±0.1 kcal/mol)

### CC(=O)/C(=N\O)c1nnns1

conformer: shape, relative energy (kcal/mol)
1: C1-C2-C4-N5 -88°; C4-N5-O6-H15 -179°; C2-C4-C7-N8 -10°, 0.00
2: C1-C2-C4-N5 -30°; C4-N5-O6-H15 -179°; C2-C4-C7-N8 -156°, 1.10

### C=CO[C@H](/C=C/CC(=O)O)[N+](=O)[O-]

1: C1-C2-O3-C4 -5°; C2-O3-C4-C5 -169°; O3-C4-C5-C6 4°; C5-C6-C7-C8 -126°; C6-C7-C8-O9 -5°, 0.00
2: C1-C2-O3-C4 -3°; C2-O3-C4-C5 -171°; O3-C4-C5-C6 137°; C5-C6-C7-C8 120°; C6-C7-C8-O9 -130°, 0.30
3: C1-C2-O3-C4 -4°; C2-O3-C4-C5 -169°; O3-C4-C5-C6 2°; C5-C6-C7-C8 135°; C6-C7-C8-O9 16°, 0.38
4: C1-C2-O3-C4 -163°; C2-O3-C4-C5 -172°; O3-C4-C5-C6 131°; C5-C6-C7-C8 -134°; C6-C7-C8-O9 -18°, 1.97
5: C1-C2-O3-C4 6°; C2-O3-C4-C5 -82°; O3-C4-C5-C6 138°; C5-C6-C7-C8 126°; C6-C7-C8-O9 3°, 2.57

### C=CO[C@H](/C=C\CC(=O)O)[N+](=O)[O-]

1: C1-C2-O3-C4 -4°; C2-O3-C4-C5 -170°; O3-C4-C5-C6 150°; C5-C6-C7-C8 -94°; C6-C7-C8-O9 -94°, 0.00
2: C1-C2-O3-C4 -5°; C2-O3-C4-C5 -170°; O3-C4-C5-C6 157°; C5-C6-C7-C8 103°; C6-C7-C8-O9 -169°, 0.67
3: C1-C2-O3-C4 -179°; C2-O3-C4-C5 -171°; O3-C4-C5-C6 155°; C5-C6-C7-C8 -148°; C6-C7-C8-O9 -9°, 1.14
4: C1-C2-O3-C4 -159°; C2-O3-C4-C5 -164°; O3-C4-C5-C6 147°; C5-C6-C7-C8 -80°; C6-C7-C8-O9 86°, 1.18
5: C1-C2-O3-C4 4°; C2-O3-C4-C5 -80°; O3-C4-C5-C6 158°; C5-C6-C7-C8 -96°; C6-C7-C8-O9 31°, 2.19

### CC(C)CC#CN

1: C1-C2-C4-C5 175°, 0.00
2: C1-C2-C4-C5 62°, 0.02

### C=C[C@H]1[C@H](C=C)[C@H](N(C)c2cccc3nn[nH]c23)CCC[C@H]1NN

1: C1-C2-C3-C4 -9°; C3-C4-C5-C6 129°; C4-C7-N8-C9 -89°; C7-N8-C10-C11 -169°; C21-C22-N23-N24 -148°, 0.00
2: C1-C2-C3-C4 107°; C3-C4-C5-C6 102°; C4-C7-N8-C9 -59°; C7-N8-C10-C11 -121°; C21-C22-N23-N24 -58°, 3.80
3: C1-C2-C3-C4 136°; C3-C4-C5-C6 122°; C4-C7-N8-C9 -91°; C7-N8-C10-C11 25°; C21-C22-N23-N24 -160°, 6.79
4: C1-C2-C3-C4 -134°; C3-C4-C5-C6 -136°; C4-C7-N8-C9 -60°; C7-N8-C10-C11 -119°; C21-C22-N23-N24 -168°, 7.16
5: C1-C2-C3-C4 111°; C3-C4-C5-C6 -18°; C4-C7-N8-C9 179°; C7-N8-C10-C11 -122°; C21-C22-N23-N24 -170°, 7.75

### C=C[C@H]1[C@H](C=C)[C@H](N(C)c2cccc3nn[nH]c23)CCC[C@@H]1NN

1: C1-C2-C3-C4 7°; C3-C4-C5-C6 8°; C4-C7-N8-C9 -64°; C7-N8-C10-C11 121°; C21-C22-N23-N24 -57°, 0.00
2: C1-C2-C3-C4 85°; C3-C4-C5-C6 103°; C4-C7-N8-C9 -76°; C7-N8-C10-C11 121°; C21-C22-N23-N24 68°, 0.66
3: C1-C2-C3-C4 40°; C3-C4-C5-C6 101°; C4-C7-N8-C9 -58°; C7-N8-C10-C11 -121°; C21-C22-N23-N24 70°, 1.20
4: C1-C2-C3-C4 96°; C3-C4-C5-C6 128°; C4-C7-N8-C9 86°; C7-N8-C10-C11 -104°; C21-C22-N23-N24 67°, 3.04
5: C1-C2-C3-C4 -6°; C3-C4-C5-C6 6°; C4-C7-N8-C9 163°; C7-N8-C10-C11 -78°; C21-C22-N23-N24 -57°, 3.92